# Computed isomers (gas phase, 298.15 K, from a machine-learned potential, ±1.5 kJ/mol)

## C13H16OS

isomer: ΔH relative to the lowest isomer listed (kJ/mol)
C=C[C@@H](S)OC/C=C\Cc1ccccc1: 7
C=C[C@@H](S)OC/C=C/Cc1ccccc1: 0

## C6H14O4

COCC(CO)(OC)OC: 100
COCC(O)(COC)OC: 90
COCOCOCCCO: 78
OCCCOCOCCO: 48
COC(O)(CCCO)OC: 0